Calculated positions (Å) and forces (meV/Å, ±9), one bond to hydrogen stretched or pressed. Atoms in the order of the SMILES, hydrogens last

molecule	bond	relaxed length (Å)	length (Å)	force on H, away from its neighbour (meV/Å)	energy above the relaxed shape (meV)
CO/C=C/[C@@H]1C[C@@H]1N(C)C	C6–H17	1.080	0.994	3858	152
CC(=O)CC[C@@H](CN)c1cccs1	N8–H24	1.011	1.112	-3225	182
N#CC[C@@](O)(C#N)[N+](=O)[O-]	O5–H13	0.969	1.259	-5438	1093

# CO/C=C/[C@@H]1C[C@@H]1N(C)C

Positions:
C1 -2.122 2.402 1.737
O2 -1.572 1.621 2.778
C3 -0.556 0.797 2.415
C4 -0.024 0.648 1.199
C5 1.080 -0.301 0.956
C6 2.181 0.052 -0.020
C7 1.190 -1.014 -0.368
N8 0.226 -0.719 -1.383
C9 0.793 -0.923 -2.704
C10 -0.967 -1.530 -1.202
H11 -2.919 2.988 2.182
H12 -2.526 1.766 0.946
H13 -1.368 3.065 1.309
H14 -0.201 0.236 3.269
H15 -0.385 1.205 0.347
H16 1.384 -0.880 1.819
H17 2.079 0.915 -0.503
H18 3.193 -0.236 0.221
H19 1.542 -2.048 -0.332
H20 0.061 -0.651 -3.463
H21 1.671 -0.292 -2.824
H22 1.092 -1.969 -2.873
H23 -1.383 -1.344 -0.213
H24 -0.755 -2.606 -1.297
H25 -1.708 -1.261 -1.953

Forces:
C1 13 -27 -10
O2 -2 5 -7
C3 -28 14 23
C4 44 -10 -9
C5 -14 -52 12
C6 408 -3228 1787
C7 43 -54 61
N8 -20 6 -17
C9 -8 34 -11
C10 26 -13 9
H11 2 2 2
H12 -2 11 10
H13 -3 5 1
H14 1 -1 -7
H15 -7 8 -7
H16 -8 -3 -8
H17 -404 3354 -1863
H18 -19 -45 26
H19 -17 5 5
H20 1 0 9
H21 -2 -7 -3
H22 8 -23 0
H23 -2 -2 -8
H24 -2 18 5
H25 -5 4 0

# CC(=O)CC[C@@H](CN)c1cccs1

Positions:
C1 -3.034 0.878 1.798
C2 -2.420 0.818 0.423
O3 -2.927 0.186 -0.478
C4 -1.137 1.598 0.234
C5 -0.394 1.261 -1.047
C6 0.162 -0.167 -1.074
C7 0.916 -0.413 -2.378
N8 1.333 -1.808 -2.470
C9 1.023 -0.459 0.119
C10 0.841 -1.427 1.069
C11 1.843 -1.419 2.081
C12 2.774 -0.441 1.882
S13 2.437 0.469 0.467
H14 -3.104 1.910 2.140
H15 -4.017 0.416 1.788
H16 -2.387 0.350 2.500
H17 -0.502 1.444 1.111
H18 -1.413 2.657 0.250
H19 -1.067 1.383 -1.897
H20 0.428 1.970 -1.176
H21 -0.671 -0.870 -1.040
H22 0.242 -0.204 -3.210
H23 1.749 0.301 -2.442
H24 1.860 -1.994 -3.431
H25 1.989 -2.021 -1.728
H26 0.015 -2.121 1.033
H27 1.872 -2.106 2.913
H28 3.637 -0.209 2.480

Forces:
C1 -7 -10 -18
C2 7 -6 26
O3 -8 -2 -5
C4 12 3 0
C5 -25 7 -21
C6 6 -24 4
C7 86 48 -101
N8 1262 -611 -2659
C9 -8 -26 31
C10 40 42 -1
C11 8 15 -12
C12 -38 -20 -26
S13 -3 -7 5
H14 -5 6 4
H15 14 10 6
H16 -2 -6 -4
H17 -9 4 -7
H18 1 -3 -3
H19 9 -1 10
H20 11 4 2
H21 -13 -7 7
H22 4 3 1
H23 -19 0 3
H24 -1428 599 2832
H25 98 -3 -89
H26 -17 -17 -2
H27 0 -3 1
H28 20 5 16

# N#CC[C@@](O)(C#N)[N+](=O)[O-]

Positions:
N1 2.422 -0.472 -1.765
C2 1.712 -0.662 -0.875
C3 0.811 -0.871 0.255
C4 -0.485 -0.088 0.068
O5 -1.124 -0.486 -1.071
C6 -1.332 -0.209 1.276
N7 -1.990 -0.335 2.218
N8 -0.154 1.426 -0.038
O9 0.650 1.866 0.753
O10 -0.761 2.038 -0.895
H11 1.295 -0.564 1.178
H12 0.544 -1.924 0.327
H13 -1.728 0.513 -1.542

Forces:
N1 56 17 -63
C2 -53 -22 58
C3 35 -8 -27
C4 -456 7 -447
O5 -2447 3699 -1918
C6 -5 32 64
N7 5 -1 -25
N8 72 -102 125
O9 -40 80 -79
O10 -112 220 -123
H11 12 -1 15
H12 1 16 -5
H13 2931 -3938 2424